Enthalpies of homolysis (computed, gas phase, 298.15 K, ±0.5 kcal/mol)

CCCCN[N+](=O)[O-]

bond: radicals formed, enthalpy of homolysis (kcal/mol)
C-H: [CH2]CCCN[N+](=O)[O-] + [H] (hydrogen atom), 101.8
N-H: CCCC[N][N+](=O)[O-] + [H] (hydrogen atom), 100.0
C-H: CC[CH]CN[N+](=O)[O-] + [H] (hydrogen atom), 99.7
C-H: C[CH]CCN[N+](=O)[O-] + [H] (hydrogen atom), 98.4
C-H: CCC[CH]N[N+](=O)[O-] + [H] (hydrogen atom), 94.0
C-N: [CH2]CCC + [NH][N+](=O)[O-], 91.4
C-C: [CH2]C (ethyl radical) + [CH2]CN[N+](=O)[O-], 89.8
C-C: [CH3] (methyl radical) + [CH2]CCN[N+](=O)[O-], 89.2
C-C: [CH2]CC + [CH2]N[N+](=O)[O-], 84.2
N-N: CCCC[NH] + O=[N+][O-], 50.8

c1noc2c1OCNC2

C-H: [c]1noc2c1OCNC2 + [H] (hydrogen atom), 117.5
N-H: c1noc2c1OC[N]C2 + [H] (hydrogen atom), 100.8
C-H: [CH]1NCc2oncc2O1 + [H] (hydrogen atom), 96.7
C-H: [CH]1NCOc2cnoc21 + [H] (hydrogen atom), 82.6

c1cc2c(o1)OCCC2

C-H: [c]1cc2c(o1)OCCC2 + [H] (hydrogen atom), 120.5
C-H: [c]1coc2c1CCCO2 + [H] (hydrogen atom), 119.2
C-H: [CH]1COc2occc2C1 + [H] (hydrogen atom), 100.1
C-H: [CH]1CCc2ccoc2O1 + [H] (hydrogen atom), 97.0
C-H: [CH]1CCOc2occc21 + [H] (hydrogen atom), 88.1

N#Cc1cncc(S)c1

C-C: [C]#N + Sc1c[c]cnc1, 132.1
C-H: N#Cc1[c]c(S)cnc1 + [H] (hydrogen atom), 114.3
C-H: N#Cc1[c]ncc(S)c1 + [H] (hydrogen atom), 109.5
C-H: N#Cc1cn[c]c(S)c1 + [H] (hydrogen atom), 107.7
C-S: N#Cc1c[c]cnc1 + [SH] (sulfanyl radical), 88.0
S-H: N#Cc1cncc([S])c1 + [H] (hydrogen atom), 82.0